**Geometry and vibrations, calculated (isolated molecules, Å, at the energy minimum)**

C[C@@H](S)[C@@]1(N(C)C)CCC[C@@H](C#CNO)CO1, C12H22N2O2S

Vibrational wavenumbers, cm⁻¹: 17, 32, 54, 71, 96, 114, 150, 161, 172, 198, 202, 212, 225, 241, 262, 267, 292, 296, 312, 325, 332, 356, 376, 386, 414, 427, 455, 491, 504, 516, 553, 572, 602, 661, 736, 758, 818, 844, 859, 885, 921, 932, 953, 981, 1006, 1010, 1024, 1059, 1070, 1081, 1103, 1114, 1127, 1133, 1145, 1160, 1180, 1186, 1225, 1241, 1245, 1269, 1292, 1299, 1322, 1331, 1336, 1352, 1366, 1369, 1387, 1404, 1406, 1412, 1426, 1444, 1468, 1471, 1483, 1490, 1497, 1498, 1502, 1507, 1509, 1514, 1519, 1536, 2310, 2699, 2968, 3011, 3034, 3037, 3044, 3044, 3049, 3051, 3065, 3068, 3075, 3087, 3092, 3098, 3100, 3122, 3131, 3139, 3167, 3535, 3823
Zero-point energy: 210.6 kcal/mol
Entropy at 298.15 K (vibrations below 60 cm^-1 counted as 60): 589.0 J/(mol K)
Rotational constants (GHz): 0.938, 0.185, 0.181

39
C[C@@H](S)[C@@]1(N(C)C)CCC[C@@H](C#CNO)CO1 C12H22N2O2S
H -1.265 2.545 2.030
N 4.033 1.235 -3.872
C -0.828 -2.504 0.781
H -2.120 2.112 3.523
N -0.105 -1.269 1.039
H -2.906 1.883 1.968
H 1.548 -2.224 1.858
H 1.702 1.804 -0.166
C -1.357 0.429 2.432
H -0.544 1.757 -1.783
S -2.502 -0.780 3.168
H -2.302 1.099 0.061
H 1.364 -0.537 2.346
H -3.593 -0.399 2.493
H -2.427 0.054 -2.068
O 0.142 1.050 0.785
C 2.087 0.589 -2.325
H -1.552 -2.380 -0.016
C 3.032 0.887 -3.014
C 0.824 -1.459 2.140
H 0.938 -0.844 -1.368
C 0.966 0.245 -1.449
O 4.838 0.088 -4.203
H 4.677 -0.005 -5.145
H 0.330 -1.790 3.063
C 1.260 0.815 -0.053
H 1.993 0.170 0.435
H -1.285 -1.199 -1.651
H 4.676 1.884 -3.438
H -1.353 -2.882 1.663
H -0.504 0.403 3.109
C -0.386 0.700 -2.008
H -2.726 -0.588 0.262
H -0.105 -3.257 0.462
C -1.948 1.832 2.485
C -1.534 -0.151 -1.475
C -0.805 0.001 1.039
C -1.911 0.084 -0.015
H -0.355 0.601 -3.093

Cc1cncc(C=O)c1P(C)C, C9H12NOP

Vibrational wavenumbers, cm⁻¹: 40, 86, 127, 140, 162, 191, 206, 248, 259, 261, 291, 318, 336, 388, 439, 464, 518, 552, 577, 678, 689, 711, 753, 789, 858, 888, 910, 919, 966, 975, 985, 1016, 1037, 1065, 1103, 1200, 1256, 1272, 1297, 1316, 1337, 1421, 1424, 1438, 1462, 1467, 1476, 1480, 1498, 1505, 1518, 1571, 1614, 1748, 2942, 3037, 3039, 3046, 3116, 3122, 3122, 3126, 3154, 3157, 3166, 3185
Zero-point energy: 120.7 kcal/mol
Entropy at 298.15 K (vibrations below 60 cm^-1 counted as 60): 458.3 J/(mol K)
Rotational constants (GHz): 1.029, 0.860, 0.518

24
Cc1cncc(C=O)c1P(C)C C9H12NOP
H 1.041 -1.373 -2.455
C 1.296 -1.550 -1.416
H 0.018 -2.623 1.903
C -0.225 0.885 -2.396
N -0.527 2.960 0.708
H 0.806 0.788 -2.731
H -1.246 0.321 3.455
O -1.707 -1.288 2.342
C 0.704 -2.250 1.152
H 1.748 -2.540 -1.355
C -0.717 0.651 1.370
C -0.410 0.179 0.073
H -0.923 2.366 2.637
C -1.236 -0.180 2.472
C -0.376 2.512 -0.536
H -0.676 1.707 -2.949
H -0.280 3.273 -1.302
H 1.318 -3.078 0.800
C -0.321 1.168 -0.921
P -0.195 -1.609 -0.323
C -0.724 2.019 1.629
H 2.030 -0.813 -1.089
H -0.756 -0.028 -2.660
H 1.358 -1.497 1.593

N#CC/C=C(/c1ccc(F)cc1)C1CC1, C13H12FN

Vibrational wavenumbers, cm⁻¹: 15, 53, 55, 66, 84, 153, 188, 202, 275, 310, 325, 356, 359, 397, 424, 449, 517, 551, 572, 622, 643, 701, 735, 798, 824, 829, 834, 845, 874, 884, 933, 943, 960, 975, 979, 999, 1034, 1063, 1090, 1097, 1116, 1133, 1139, 1179, 1207, 1224, 1235, 1269, 1294, 1303, 1323, 1326, 1351, 1416, 1445, 1473, 1474, 1515, 1551, 1635, 1656, 1693, 2295, 3059, 3129, 3139, 3142, 3148, 3172, 3191, 3194, 3217, 3217, 3229, 3243
Zero-point energy: 134.9 kcal/mol
Entropy at 298.15 K (vibrations below 60 cm^-1 counted as 60): 492.4 J/(mol K)
Rotational constants (GHz): 1.141, 0.310, 0.263

27
N#CC/C=C(/c1ccc(F)cc1)C1CC1 C13H12FN
H 1.847 0.590 -1.523
H -0.435 -1.448 -1.836
C 0.899 -1.409 -0.074
H -1.790 1.614 0.486
H -0.554 0.789 2.178
C -1.186 2.939 -1.077
H 0.660 -0.900 3.631
H 0.549 -2.093 2.341
C -1.240 -1.679 3.323
H 1.589 2.579 -2.989
H -0.863 -2.713 0.271
N -2.270 -2.016 3.728
C 0.252 -0.191 0.506
H 1.129 -2.352 -2.076
C 1.001 1.249 -1.390
C -0.228 3.182 -2.043
H -2.038 3.597 -0.989
F -0.372 4.247 -2.848
C 0.146 -2.716 -0.114
C 0.067 0.978 -0.386
C -1.032 1.831 -0.253
C -0.119 -0.125 1.793
H 1.966 -1.490 0.093
C 0.866 2.356 -2.218
H 0.700 -3.626 0.058
C 0.051 -1.237 2.790
C 0.403 -1.957 -1.382

N#CC/C=C(\c1ccc(F)cc1)C1CC1, C13H12FN

Vibrational wavenumbers, cm⁻¹: 42, 49, 70, 73, 88, 142, 186, 208, 245, 320, 324, 359, 373, 414, 426, 466, 508, 552, 586, 624, 668, 677, 744, 791, 826, 836, 838, 856, 862, 883, 912, 942, 950, 969, 989, 1032, 1037, 1052, 1080, 1092, 1115, 1137, 1154, 1179, 1205, 1214, 1234, 1268, 1274, 1309, 1325, 1327, 1371, 1424, 1438, 1471, 1473, 1514, 1551, 1633, 1655, 1701, 2292, 3060, 3113, 3142, 3155, 3159, 3184, 3188, 3199, 3217, 3218, 3233, 3249
Zero-point energy: 135.1 kcal/mol
Entropy at 298.15 K (vibrations below 60 cm^-1 counted as 60): 490.3 J/(mol K)
Rotational constants (GHz): 0.697, 0.445, 0.289

27
N#CC/C=C(\c1ccc(F)cc1)C1CC1 C13H12FN
H -0.951 -2.060 -0.889
N -3.784 -1.257 -1.958
H -0.047 2.168 1.216
C -0.861 1.134 2.976
C 0.597 0.813 2.818
H 0.589 0.189 -3.969
H -2.269 -0.553 1.451
F 3.151 0.099 -3.667
C -0.512 0.156 0.567
C -1.559 -0.677 0.644
C 2.271 0.113 -2.654
H -1.523 0.316 3.215
C 0.016 0.166 -1.885
C -0.240 1.180 1.613
H 0.881 -0.225 2.916
H -1.043 0.222 -2.097
C -1.834 -1.819 -0.298
H -1.128 2.077 3.427
C -2.930 -1.519 -1.223
H 3.812 0.065 -1.176
C 0.456 0.131 -0.559
H 1.326 1.528 3.168
C 1.832 0.111 -0.312
H 2.190 0.102 0.708
H -2.109 -2.711 0.267
C 0.920 0.156 -2.942
C 2.748 0.093 -1.356